Reaction thermochemistry (computed, isolated molecules, 298.15 K, from a machine-learned potential, ±1.1 kcal/mol)

reaction: ΔH (kcal/mol); ΔG (kcal/mol)
- C[Si](C)(C)n1nnc(C#N)c1C(=O)OCSc1ccoc1 + chlorine (ClCl) = C[Si](C)(C)n1nnc(C#N)c1C(=O)OCSc1coc(Cl)c1 + hydrogen chloride (Cl): -25.9; -24.6
- C[Si](C)(C)n1nnc(C#N)c1C(=O)OCSc1ccoc1 + water (O) = C[Si](C)(C)n1nnc(C#N)c1C(=O)O + OCSc1ccoc1: 4.9; 2.0
- C[Si](C)(C)n1nnc(C#N)c1C(=O)OCSc1ccoc1 + methane (C) = hydrogen cyanide (C#N) + Cc1nnn([Si](C)(C)C)c1C(=O)OCSc1ccoc1: 3.7; 3.0
- C[Si](C)(C)n1nnc(C#N)c1C(=O)OCSc1ccoc1 + nitric acid (O[N+](=O)[O-]) = C[Si](C)(C)n1nnc(C#N)c1C(=O)OCSc1ccoc1[N+](=O)[O-] + water (O): -23.2; -20.6
- C[Si](C)(C)n1nnc(C#N)c1C(=O)OCSc1ccoc1 + water (O) = C[Si](C)(C)n1nnc(C(N)=O)c1C(=O)OCSc1ccoc1: -20.7; -9.0
- C[Si](C)(C)n1nnc(C#N)c1C(=O)OCSc1ccoc1 + chlorine (ClCl) = C[Si](C)(CCl)n1nnc(C#N)c1C(=O)OCSc1ccoc1 + hydrogen chloride (Cl): -24.0; -23.0
- C[Si](C)(C)n1nnc(C#N)c1C(=O)OCSc1ccoc1 + chlorine (ClCl) = C[Si](C)(C)n1nnc(C#N)c1C(=O)OC(Cl)Sc1ccoc1 + hydrogen chloride (Cl): -26.2; -25.4
- C[Si](C)(C)n1nnc(C#N)c1C(=O)OCSc1ccoc1 + methane (C) = Cc1c(C#N)nnn1[Si](C)(C)C + O=COCSc1ccoc1: 7.5; 3.3